## Geometry of O/N=C\COC(F)(F)c1ccnc2c1CC2, C10H10F2N2O2 (computed, gas phase, Å, at the energy minimum)

Rotational constants (GHz): 1.074, 0.284, 0.241

26
O/N=C\COC(F)(F)c1ccnc2c1CC2 C10H10F2N2O2
C 0.4823 2.8630 -0.6806
H 0.3849 -5.9176 1.2722
C 1.9193 2.7097 -1.1342
C -0.9519 1.0307 -0.1252
N 1.1866 -4.2406 1.4178
H 1.7208 -2.3143 1.4314
N -0.3833 3.8342 -0.4545
C 0.9372 -3.0151 1.1798
H 2.2974 0.6826 -0.2104
C -0.3382 -2.5081 0.5965
O -0.1792 -1.0901 0.4671
H 2.1185 3.0399 -2.1514
H -2.3324 4.1221 0.1572
H -2.8933 1.7580 0.4643
H 1.7624 0.5902 -1.9012
C -1.9029 2.0245 0.1267
F -1.6618 -0.9361 -1.1934
F -2.3334 -0.6251 0.8296
C 1.6884 1.1577 -0.9761
C -1.2668 -0.4288 0.0105
O 0.0879 -5.0324 1.0507
C -1.5810 3.3713 -0.0460
H -0.5241 -2.9618 -0.3765
H -1.1781 -2.7408 1.2509
C 0.2765 1.4961 -0.5431
H 2.6641 3.1308 -0.4621